# Computed electron affinities of radicals (isolated molecules, 298.15 K, ±0.02 eV)

radical: anion | electron affinity (eV)
[C]#Cc1ccc(N)o1: [C-]#Cc1ccc(N)o1 | 2.597
C#Cc1ccc([NH])o1: C#Cc1ccc([NH-])o1 | 1.646
[C]#Cc1ccc(S(C)(=O)=O)o1: [C-]#Cc1ccc(S(C)(=O)=O)o1 | 3.719
C#Cc1ccc(S([CH2])(=O)=O)o1: C#Cc1ccc(S([CH2-])(=O)=O)o1 | 2.618
[C]#Cc1ccc(SC)o1: [C-]#Cc1ccc(SC)o1 | 3.043